# Calculated conformers of N[C@@H]1CN(C(=O)O)CCO1 (gas phase, atoms numbered as in the SMILES, hydrogens last, ±0.1 kcal/mol)

conformer: shape, ΔE (kcal/mol)
- 1: H11-N1-C2-C3 63°; C3-N4-C5-O6 7°; N4-C5-O7-H16 -179°, 0.00
- 2: H11-N1-C2-C3 173°; C3-N4-C5-O6 -10°; N4-C5-O7-H16 178°, 1.59
- 3: H11-N1-C2-C3 -180°; C3-N4-C5-O6 5°; N4-C5-O7-H16 -179°, 3.35
- 4: H11-N1-C2-C3 -61°; C3-N4-C5-O6 -6°; N4-C5-O7-H16 179°, 3.40